# Geometry and vibrations (computed, isolated molecules, Å, at the energy minimum)

## O/N=C\c1nccnn1, C4H4N4O

13
C4H4N4O
N 1.1562 -0.8929 1.1157
C -0.8115 -1.8366 0.1747
N -1.1177 -0.7269 -0.4632
C -0.2486 0.2882 -0.2795
N 0.0903 2.6534 -0.9707
C -0.5593 1.5393 -0.9699
H 0.6022 -2.8220 1.5031
H -1.4780 -2.6816 0.0612
O 1.2352 2.7457 -0.2472
N 0.8536 0.2325 0.4749
H 1.4009 1.8837 0.1955
H -1.4593 1.5374 -1.5668
C 0.3360 -1.9203 0.9721

Frequencies (harmonic, cm-1): 85, 158, 218, 373, 374, 398, 540, 605, 646, 790, 794, 830, 875, 892, 900, 996, 1009, 1035, 1075, 1119, 1200, 1292, 1357, 1401, 1442, 1557, 1580, 1594, 1636, 3184, 3213, 3216, 3370
Zero-point energy: 237.8 kJ/mol
Entropy at 298.15 K (vibrations below 60 cm^-1 counted as 60): 348.5 J/(mol K)
Rotational constants (GHz): 4.333, 1.257, 0.974

## NN[C@@H](Cc1ncsc1B(O)O)c1nnno1, C6H9BN6O3S

26
C6H9BN6O3S
H 0.3667 -2.7575 2.5537
N -0.0385 -2.0126 2.0075
C -0.6601 0.2746 0.4047
C -1.5403 -2.2643 -1.9762
N 1.0090 -1.4452 1.2220
C 1.0250 0.7757 2.1655
O 0.2575 2.2740 -1.7125
O -0.1855 1.5886 -3.9907
H -0.7450 1.3462 0.2424
N -1.3735 -1.7618 -0.7813
O 0.1627 0.8177 3.1686
S -1.1586 -1.2190 -3.2671
H -0.7609 -2.3925 1.4033
B -0.1891 1.3816 -2.6425
N 1.8492 2.0764 3.6066
H 0.1696 2.4278 -4.2849
H 0.5909 3.1024 -2.0589
N 0.7675 1.7013 4.1037
N 2.0673 1.5237 2.3641
C -0.9208 -0.4656 -0.8689
H 1.0879 -1.9256 0.3326
C 0.7463 -0.0383 0.9440
H 1.4906 0.2762 0.2119
C -0.7264 0.0129 -2.1473
H -1.8972 -3.2678 -2.1494
H -1.3942 -0.0288 1.1491

Frequencies (harmonic, cm-1): 18, 25, 43, 44, 70, 115, 142, 146, 151, 198, 251, 280, 335, 336, 352, 384, 421, 425, 443, 488, 552, 561, 598, 633, 662, 688, 692, 713, 723, 773, 793, 826, 844, 873, 897, 947, 973, 984, 992, 1019, 1024, 1053, 1060, 1085, 1096, 1191, 1216, 1267, 1282, 1334, 1344, 1362, 1370, 1383, 1395, 1418, 1429, 1435, 1488, 1502, 1559, 1596, 1673, 3082, 3090, 3144, 3227, 3458, 3481, 3594, 3874, 3881
Zero-point energy: 489.3 kJ/mol
Entropy at 298.15 K (vibrations below 60 cm^-1 counted as 60): 536.9 J/(mol K)
Rotational constants (GHz): 0.770, 0.258, 0.205

## C[Si](C)(C)C/N=C/CO, C6H15NOSi

24
C6H15NOSi
C 1.1108 1.8751 -0.8133
H 0.0712 3.3345 -1.9490
C -1.1516 -0.9722 -1.2967
H 1.6585 -0.2160 1.4174
H -2.0157 -1.6298 -1.4037
C 0.6565 3.2875 -1.0246
C 1.2038 -0.1074 0.4299
Si -0.3084 -1.2424 0.3459
H 1.9472 -0.4186 -0.3174
H -0.4755 -1.1751 -2.1289
H -2.3668 -1.4415 1.7024
N 0.8024 1.2747 0.2583
C 0.2991 -3.0027 0.4875
O -0.1048 3.7583 0.0538
C -1.4652 -0.8290 1.7468
H -0.1222 3.0279 0.6884
H -1.5023 0.0563 -1.3905
H 0.8374 -3.1602 1.4231
H -1.7652 0.2182 1.7034
H -0.5346 -3.7059 0.4631
H 0.9718 -3.2567 -0.3328
H 1.7066 1.4069 -1.6035
H 1.5376 3.9208 -1.1729
H -0.9908 -1.0025 2.7135

Frequencies (harmonic, cm-1): 32, 58, 61, 141, 154, 158, 161, 173, 209, 212, 216, 221, 258, 350, 414, 464, 603, 670, 678, 684, 707, 718, 735, 771, 822, 855, 868, 883, 890, 936, 1063, 1072, 1145, 1212, 1241, 1260, 1288, 1289, 1296, 1330, 1370, 1457, 1461, 1461, 1463, 1471, 1471, 1476, 1478, 1509, 1723, 2969, 3003, 3026, 3028, 3029, 3030, 3034, 3064, 3108, 3111, 3112, 3112, 3113, 3119, 3694
Zero-point energy: 533.4 kJ/mol
Entropy at 298.15 K (vibrations below 60 cm^-1 counted as 60): 476.3 J/(mol K)
Rotational constants (GHz): 2.442, 0.643, 0.623

## C[Si](C)(C)C/N=C\CO, C6H15NOSi

24
C6H15NOSi
C -1.7835 0.5125 -0.0566
H 0.0756 -1.1102 -3.2230
C -1.0869 -2.4414 -0.4508
H -0.3511 0.5857 -2.9920
N 1.2044 -0.6004 1.1728
H -1.7209 0.4393 1.0301
H 2.3703 2.4599 3.1271
O 1.5010 2.6574 2.7750
C -0.6254 -0.4366 -2.7284
Si -0.6152 -0.6910 -0.8779
H -0.4290 -3.1571 -0.9453
H 0.3419 2.1819 1.2023
H -1.0097 -2.6050 0.6239
H -1.5642 1.5426 -0.3423
C 1.2383 0.3897 1.9693
H -2.8154 0.3041 -0.3433
H -2.1105 -2.6579 -0.7592
H 1.4688 0.6352 -0.5701
H 1.7953 -1.0918 -0.7468
C 1.2932 1.8587 1.6248
H 2.0634 2.0442 0.8703
H -1.6169 -0.6306 -3.1403
C 1.1435 -0.3643 -0.2571
H 1.2329 0.1748 3.0374

Frequencies (harmonic, cm-1): 38, 41, 76, 118, 142, 151, 159, 181, 188, 211, 222, 244, 279, 283, 397, 462, 586, 613, 679, 683, 692, 705, 721, 763, 826, 831, 867, 882, 888, 978, 1010, 1075, 1095, 1204, 1213, 1242, 1286, 1289, 1295, 1345, 1398, 1410, 1457, 1461, 1462, 1467, 1471, 1478, 1481, 1494, 1698, 2993, 3018, 3026, 3028, 3031, 3064, 3090, 3096, 3108, 3110, 3112, 3112, 3113, 3123, 3848
Zero-point energy: 533.0 kJ/mol
Entropy at 298.15 K (vibrations below 60 cm^-1 counted as 60): 478.7 J/(mol K)
Rotational constants (GHz): 2.361, 0.660, 0.626

## C#CNC(=O)c1ccc(C)cc1O, C10H9NO2

22
C10H9NO2
C 1.5244 1.1986 -0.1754
C 3.3360 1.1063 1.5689
C -4.4871 -0.7563 -2.6974
H 1.7102 -0.8932 2.4876
H 4.1514 0.9605 0.8606
O -2.2596 -1.7557 -0.1459
H 3.2796 2.1723 1.7876
H -5.4164 -1.0325 -3.1270
H 2.0672 1.9967 -0.6626
C 0.1338 -0.8824 1.0572
H -1.2694 -2.1164 1.1813
H -0.0206 1.2175 -1.6144
H -1.8148 0.7496 -1.9994
C 2.0399 0.6155 0.9931
C -3.4347 -0.4495 -2.2041
C 0.3329 0.7533 -0.7034
C -1.6850 -0.7805 -0.6157
N -2.2497 -0.0897 -1.6648
O -0.4657 -1.8924 1.6969
H 3.5836 0.5798 2.4873
C 1.3405 -0.4153 1.5909
C -0.3965 -0.2859 -0.1014

Frequencies (harmonic, cm-1): 29, 42, 71, 102, 119, 220, 223, 278, 315, 328, 372, 410, 424, 428, 466, 520, 545, 585, 596, 620, 685, 705, 747, 769, 809, 834, 892, 896, 952, 970, 1027, 1032, 1064, 1136, 1188, 1205, 1239, 1284, 1333, 1365, 1413, 1419, 1467, 1494, 1504, 1527, 1554, 1625, 1671, 1723, 2222, 3044, 3109, 3137, 3174, 3195, 3196, 3426, 3474, 3664
Zero-point energy: 441.8 kJ/mol
Entropy at 298.15 K (vibrations below 60 cm^-1 counted as 60): 459.8 J/(mol K)
Rotational constants (GHz): 2.057, 0.440, 0.363